# Geometry and vibrations of CS(=O)(=O)[C@@H](O)/C=C\C(=O)C(F)F, C6H8F2O4S (calculated, isolated molecules, Å, at the energy minimum)

Vibrational wavenumbers, cm⁻¹: 23, 51, 57, 101, 136, 171, 193, 202, 224, 250, 305, 320, 331, 361, 400, 455, 506, 512, 542, 583, 652, 664, 701, 779, 782, 872, 909, 945, 972, 983, 1003, 1104, 1139, 1148, 1176, 1207, 1239, 1271, 1344, 1353, 1363, 1381, 1401, 1440, 1455, 1464, 1495, 1675, 1762, 3067, 3093, 3106, 3171, 3186, 3191, 3204, 3576
Zero-point energy: 92.9 kcal/mol
Entropy at 298.15 K (vibrations below 60 cm^-1 counted as 60): 483.0 J/(mol K)
Rotational constants (GHz): 1.271, 0.442, 0.430

21
C6H8F2O4S
C -1.4997 0.4194 -2.5732
S -1.3972 0.2351 -0.8234
O -2.7076 0.0028 -0.2880
O -0.6002 1.3180 -0.3080
C -0.4439 -1.3186 -0.6336
O 0.6790 -1.3141 -1.4498
C -0.2315 -1.4962 0.8442
C 0.5939 -0.7869 1.6252
C 1.5176 0.2767 1.1644
O 2.2070 0.2134 0.1699
C 1.5695 1.5473 2.0184
F 1.3750 1.2336 3.3255
F 2.7730 2.1287 1.9040
H -2.0370 -0.4304 -2.9847
H -0.4960 0.4906 -2.9780
H -2.0574 1.3388 -2.7360
H -1.1225 -2.0873 -1.0016
H 1.3961 -0.8431 -0.9913
H -0.8817 -2.2146 1.3240
H 0.5711 -0.9545 2.6930
H 0.7924 2.2412 1.6987